Calculated conformers (isolated molecules, atoms numbered as in the SMILES, hydrogens last, ±0.1 kcal/mol)

**C[S@@](=O)C[C@H](F)OC(F)(F)F**

| conformer | shape | ΔE (kcal/mol) |
| --- | --- | --- |
| 1 | C1-S2-C4-C5 -171°; S2-C4-C5-F6 -65°; C4-C5-O7-C8 -152°; C5-O7-C8-F9 -55° | 0.00 |
| 2 | C1-S2-C4-C5 -71°; S2-C4-C5-F6 -154°; C4-C5-O7-C8 -156°; C5-O7-C8-F9 -55° | 0.28 |
| 3 | C1-S2-C4-C5 90°; S2-C4-C5-F6 -63°; C4-C5-O7-C8 -153°; C5-O7-C8-F9 65° | 1.34 |
| 4 | C1-S2-C4-C5 -172°; S2-C4-C5-F6 -69°; C4-C5-O7-C8 45°; C5-O7-C8-F9 -77° | 2.12 |

**O=C(O)c1c[nH]c([N+](=O)[O-])n1**

| conformer | shape | ΔE (kcal/mol) |
| --- | --- | --- |
| 1 | O1-C2-O3-H12 -180°; O1-C2-C4-C5 0°; N6-C7-N8-O9 0°; hydrogen bond O3-H···N11 2.15 Å | 0.00 |
| 2 | O1-C2-O3-H12 0°; O1-C2-C4-C5 0°; N6-C7-N8-O9 0° | 0.93 |
| 3 | O1-C2-O3-H12 0°; O1-C2-C4-C5 180°; N6-C7-N8-O9 -180° | 1.82 |

**O=C(CO)O/N=C\c1ccc(C(F)(F)F)cc1**

| conformer | shape | ΔE (kcal/mol) |
| --- | --- | --- |
| 1 | O1-C2-C3-O4 -1°; C2-C3-O4-H20 1°; O1-C2-O5-N6 -179°; C2-O5-N6-C7 -180°; N6-C7-C8-C9 179°; hydrogen bond O4-H···O1 2.06 Å | 0.00 |
| 2 | O1-C2-C3-O4 -1°; C2-C3-O4-H20 1°; O1-C2-O5-N6 -180°; C2-O5-N6-C7 -178°; N6-C7-C8-C9 174°; hydrogen bond O4-H···O1 2.06 Å | 0.00 |
| 3 | O1-C2-C3-O4 1°; C2-C3-O4-H20 -1°; O1-C2-O5-N6 179°; C2-O5-N6-C7 176°; N6-C7-C8-C9 -176°; hydrogen bond O4-H···O1 2.06 Å | 0.01 |
| 4 | O1-C2-C3-O4 1°; C2-C3-O4-H20 -1°; O1-C2-O5-N6 1°; C2-O5-N6-C7 -179°; N6-C7-C8-C9 -176°; hydrogen bond O4-H···O1 2.09 Å | 1.55 |
| 5 | O1-C2-C3-O4 -1°; C2-C3-O4-H20 1°; O1-C2-O5-N6 -1°; C2-O5-N6-C7 175°; N6-C7-C8-C9 -168°; hydrogen bond O4-H···O1 2.09 Å | 1.59 |

**CC(C)(C)c1cccc(NC(=O)CF)c1**

| conformer | shape | ΔE (kcal/mol) |
| --- | --- | --- |
| 1 | C1-C2-C5-C6 0°; C8-C9-N10-C11 -180°; C9-N10-C11-O12 0°; N10-C11-C13-F14 0° | 0.00 |
| 2 | C1-C2-C5-C6 180°; C8-C9-N10-C11 180°; C9-N10-C11-O12 0°; N10-C11-C13-F14 -1° | 0.20 |
| 3 | C1-C2-C5-C6 -180°; C8-C9-N10-C11 0°; C9-N10-C11-O12 0°; N10-C11-C13-F14 0° | 0.32 |
| 4 | C1-C2-C5-C6 120°; C8-C9-N10-C11 0°; C9-N10-C11-O12 -1°; N10-C11-C13-F14 1° | 0.45 |

**COC(=O)c1cccc2ccc(S)nc12**

| conformer | shape | ΔE (kcal/mol) |
| --- | --- | --- |
| 1 | C1-O2-C3-O4 -3°; O2-C3-C5-C6 130°; C11-C12-S13-H24 179° | 0.00 |
| 2 | C1-O2-C3-O4 1°; O2-C3-C5-C6 45°; C11-C12-S13-H24 177° | 0.43 |
| 3 | C1-O2-C3-O4 -5°; O2-C3-C5-C6 127°; C11-C12-S13-H24 1° | 1.06 |

**CC(=O)O[C@@H]1C[C@H](S(C)(=O)=O)CCC1=O**

| conformer | shape | ΔE (kcal/mol) |
| --- | --- | --- |
| 1 | C1-C2-O4-C5 -172°; C2-O4-C5-C6 -165°; C6-C7-S8-C9 173° | 0.00 |
| 2 | C1-C2-O4-C5 -174°; C2-O4-C5-C6 -166°; C6-C7-S8-C9 -63° | 0.04 |
| 3 | C1-C2-O4-C5 -179°; C2-O4-C5-C6 -83°; C6-C7-S8-C9 64° | 0.98 |
| 4 | C1-C2-O4-C5 173°; C2-O4-C5-C6 71°; C6-C7-S8-C9 -64° | 1.55 |